Isomers (calculated, gas phase, 298.15 K, from a machine-learned potential, ±0.18 kcal/mol):

C3H8SSi

isomer,relative enthalpy (kcal/mol)
[SiH3][C@@H]1C[C@@H]1S,0.3
[SiH3][C@@H]1C[C@H]1S,0.0

C9H13Cl

isomer,relative enthalpy (kcal/mol)
CC[C@H]1C=C[C@H](CCl)C=C1,0.2
CC[C@H]1C=C[C@@H](CCl)C=C1,0.0